**Electron affinities of radicals (computed, gas phase, 298.15 K, ±0.02 eV)**

| radical | anion | electron affinity (eV) |
| --- | --- | --- |
| NCC(=O)[N]CC(=O)O | NCC(=O)[N-]CC(=O)O | 3.778 |
| NCC(=O)N[CH]C(=O)O | NCC(=O)N[CH-]C(=O)O | 1.770 |
| NCC(=O)NCC([O])=O | NCC(=O)NCC(=O)[O-] | 4.007 |